Relaxed molecules: computed positions (Å); atoms in the order of the SMILES, hydrogens last

# C=CCOC(=S)CSC

atom  x (Å)  y (Å)  z (Å)
C1    -3.38  -0.54  -2.03
C2    -2.45  -0.78  -1.11
C3    -1.00  -0.50  -1.32
O4    -0.57  0.35   -0.25
C5    0.72   0.65   -0.17
S6    1.87   0.20   -1.24
C7    0.99   1.44   1.08
S8    1.13   0.34   2.51
C9    2.78   -0.33  2.23
H10   -4.42  -0.78  -1.86
H11   -3.12  -0.09  -2.98
H12   -2.72  -1.22  -0.15
H13   -0.40  -1.41  -1.29
H14   -0.82  0.00   -2.27
H15   1.91   2.01   0.97
H16   0.16   2.10   1.28
H17   3.52   0.46   2.22
H18   2.82   -0.90  1.31
H19   2.98   -0.99  3.07

# c1cc(C2CC2)ccn1

atom  x (Å)  y (Å)  z (Å)
C1    0.91   1.29   2.22
C2    1.17   0.29   1.29
C3    0.26   0.05   0.27
C4    0.52   -1.01  -0.73
C5    -0.63  -1.81  -1.30
C6    0.08   -0.83  -2.16
C7    -0.88  0.85   0.24
C8    -1.05  1.83   1.22
N9    -0.17  2.06   2.20
H10   1.62   1.48   3.02
H11   2.08   -0.30  1.37
H12   1.44   -1.55  -0.58
H13   -1.62  -1.56  -0.94
H14   -0.46  -2.86  -1.47
H15   -0.43  0.10   -2.40
H16   0.73   -1.20  -2.93
H17   -1.64  0.73   -0.52
H18   -1.93  2.46   1.21

# C=C[C@@H](OC/C=C\B(O)O)[C@@H]1CO1

atom  x (Å)  y (Å)  z (Å)
C1    -2.60  1.36   0.42
C2    -1.75  0.55   1.05
C3    -1.00  -0.53  0.35
O4    0.39   -0.15  0.40
C5    1.19   -0.81  -0.57
C6    2.60   -0.29  -0.46
C7    2.97   0.93   -0.87
B8    2.02   2.01   -1.52
O9    2.49   2.88   -2.46
O10   0.72   2.13   -1.19
C11   -1.19  -1.89  0.98
C12   -2.43  -2.25  1.65
O13   -1.26  -1.94  2.40
H14   -2.79  1.26   -0.64
H15   -3.12  2.15   0.95
H16   -1.55  0.66   2.11
H17   -1.31  -0.58  -0.70
H18   1.18   -1.89  -0.41
H19   0.78   -0.61  -1.57
H20   3.33   -0.96  -0.02
H21   4.02   1.18   -0.74
H22   3.41   2.74   -2.67
H23   0.48   1.53   -0.47
H24   -0.61  -2.69  0.54
H25   -2.73  -3.29  1.69
H26   -3.23  -1.52  1.73